Electron affinities of radicals, calculated (gas phase, 298.15 K, ±0.03 eV)

radical: anion | electron affinity (eV)
CCc1cccc(C(=O)O[CH]C#N)c1: CCc1cccc(C(=O)O[CH-]C#N)c1 | 1.832